## Reaction enthalpies from bond strengths, computed (gas phase, 298.15 K, bond dissociation enthalpies in kcal/mol, from a machine-learned potential, ±0.6 kcal/mol)

C=CC1CCC(=O)C(Cc2ccccc2)C1 + hydrogen peroxide, OO -> benzyl alcohol, OCc1ccccc1 + C=CC1CCC(=O)C(O)C1: ΔH -51.2 kcal/mol
  broken: C-C in C=CC1CCC(=O)C(Cc2ccccc2)C1 69.7, O-O in hydrogen peroxide, OO 50.1
  formed: C-O in benzyl alcohol, OCc1ccccc1 81.3, C-O in C=CC1CCC(=O)C(O)C1 89.7

C=CC1CCC(=O)C(N)C1 + hydrogen peroxide, OO -> vinyl alcohol, C=CO + NC1CC(O)CCC1=O: ΔH -55.8 kcal/mol
  broken: C-C in C=CC1CCC(=O)C(N)C1 99.7, O-O in hydrogen peroxide, OO 50.1
  formed: C-O in vinyl alcohol, C=CO 109.7, C-O in NC1CC(O)CCC1=O 95.9